# Enthalpies of isomers, computed (isolated molecules, 298.15 K)

## C14H9N5OS (±0.013 eV)

isomer	ΔH relative to the lowest isomer listed (eV)
Oc1cnccc1/C=C\c1[nH]cnc1C#Cc1csnn1	0.000
Oc1cnccc1/C=C/c1[nH]cnc1C#Cc1csnn1	0.033

## C14H28N2OS (±0.03 eV)

isomer	ΔH relative to the lowest isomer listed (eV)
CS[C@H]1C[C@H]2CCC[C@@]2([C@H](C)CO)CC[C@@H]1NN	1.254
CC[C@H]1CNCO[C@@H]2[C@H](CN(C)C)C[C@H](S)C[C@H]12	0.580
CC(C)[C@H]1CCC[C@H](NC[C@@H]2C[C@H](O)CCN2)S1	0.000
CCO[C@]12CCS[C@H](C(C)C)N[C@@H]1C[C@@H](N)CC2	0.017
CN[C@H]1SCCC[C@@H]1OC[C@@H]1CCCC[C@H]1CN	0.352

## C12H11F3O3 (±0.03 eV)

isomer	ΔH relative to the lowest isomer listed (eV)
COc1ccc(/C=C/C(=O)OCC(F)(F)F)cc1	0.867
O=C(/C=C/Cc1ccccc1)OCOC(F)(F)F	0.581
Cc1ccc(C(=O)/C=C/[C@H](O)OC(F)(F)F)cc1	0.753
O=C(/C=C/c1ccc(C(F)(F)F)cc1)OCCO	0.569
COc1ccc(CC(=O)/C=C/OC(F)(F)F)cc1	1.420
O=C(/C=C/[C@H](O)Cc1ccccc1)OC(F)(F)F	0.504
COC(=O)/C=C(\O)Cc1ccc(C(F)(F)F)cc1	0.000
CC(=O)O/C=C(\O)Cc1ccc(C(F)(F)F)cc1	0.397